Conformers (computed, gas phase, atoms numbered as in the SMILES, hydrogens last, ±0.1 kcal/mol):

ClC[C@@H]1CC[C@@H](C2CCC2)CC1:

conformer: shape | ΔE (kcal/mol)
- 1: Cl1-C2-C3-C4 -173°; C5-C6-C7-C8 -168°; C2 on C3 equatorial; C7 on C6 equatorial | 0.00
- 2: Cl1-C2-C3-C4 63°; C5-C6-C7-C8 -169°; C2 on C3 equatorial; C7 on C6 equatorial | 0.29
- 3: Cl1-C2-C3-C4 -173°; C5-C6-C7-C8 -52°; C2 on C3 equatorial; C7 on C6 equatorial | 0.95
- 4: Cl1-C2-C3-C4 -170°; C5-C6-C7-C8 -62° | 4.82
- 5: Cl1-C2-C3-C4 67°; C5-C6-C7-C8 -63° | 5.43

CS[C@H]1C[C@H](F)CCC1=O:

- 1: C1-S2-C3-C4 172° | 0.00
- 2: C1-S2-C3-C4 171° | 1.19
- 3: C1-S2-C3-C4 -63° | 1.71
- 4: C1-S2-C3-C4 69° | 2.05
- 5: C1-S2-C3-C4 78° | 2.70

CS[C@H]1C[C@@H](F)CCC1=O:

- 1: C1-S2-C3-C4 163° | 0.00
- 2: C1-S2-C3-C4 171° | 1.76
- 3: C1-S2-C3-C4 -63° | 2.15
- 4: C1-S2-C3-C4 67° | 2.61
- 5: C1-S2-C3-C4 169° | 3.01

CN(/C=C\CCl)CO:

- 1: C1-N2-C3-C4 -176°; C3-C4-C5-Cl6 89°; C1-N2-C7-O8 72°; N2-C7-O8-H18 86° | 0.00
- 2: C1-N2-C3-C4 13°; C3-C4-C5-Cl6 -95°; C1-N2-C7-O8 65°; N2-C7-O8-H18 62° | 1.05
- 3: C1-N2-C3-C4 -150°; C3-C4-C5-Cl6 -95°; C1-N2-C7-O8 71°; N2-C7-O8-H18 -165° | 1.14
- 4: C1-N2-C3-C4 -8°; C3-C4-C5-Cl6 -90°; C1-N2-C7-O8 -71°; N2-C7-O8-H18 168° | 2.01
- 5: C1-N2-C3-C4 -26°; C3-C4-C5-Cl6 101°; C1-N2-C7-O8 -70°; N2-C7-O8-H18 170° | 2.89